# Computed enthalpies of homolysis (gas phase, 298.15 K, ±2 kJ/mol)

## C=Cc1csc(Cc2ccccc2)n1

bond: radicals formed | enthalpy of homolysis (kJ/mol)
C-H: C=Cc1csc([CH]c2ccccc2)n1 + hydrogen atom, [H] | 333.4
C-C: [CH2]c1nc(C=C)cs1 + phenyl radical, [c]1ccccc1 | 376.7
C-C: C=Cc1cs[c]n1 + benzyl radical, [CH2]c1ccccc1 | 383.4
C-H: C=[C]c1csc(Cc2ccccc2)n1 + hydrogen atom, [H] | 461.7
C-H: [CH]=Cc1csc(Cc2ccccc2)n1 + hydrogen atom, [H] | 470.8
C-H: C=Cc1csc(Cc2c[c]ccc2)n1 + hydrogen atom, [H] | 471.1
C-H: C=Cc1csc(Cc2[c]cccc2)n1 + hydrogen atom, [H] | 471.5
C-H: C=Cc1csc(Cc2cc[c]cc2)n1 + hydrogen atom, [H] | 472.4
C-H: C=Cc1[c]sc(Cc2ccccc2)n1 + hydrogen atom, [H] | 494.9
C-C: vinyl radical, [CH]=C + [c]1csc(Cc2ccccc2)n1 | 500.0

## C=Cc1csc(F)n1

C-H: C=[C]c1csc(F)n1 + hydrogen atom, [H] | 463.4
C-H: [CH]=Cc1csc(F)n1 + hydrogen atom, [H] | 471.6
C-H: C=Cc1[c]sc(F)n1 + hydrogen atom, [H] | 497.0
C-C: vinyl radical, [CH]=C + Fc1n[c]cs1 | 505.1
C-F: C=Cc1cs[c]n1 + fluorine atom, [F] | 514.7

## C=Cc1csc(N)n1

N-H: C=Cc1csc([NH])n1 + hydrogen atom, [H] | 367.6
C-N: C=Cc1cs[c]n1 + amino radical, [NH2] | 442.1
C-H: C=[C]c1csc(N)n1 + hydrogen atom, [H] | 442.4
C-H: [CH]=Cc1csc(N)n1 + hydrogen atom, [H] | 470.7
C-H: C=Cc1[c]sc(N)n1 + hydrogen atom, [H] | 496.7
C-C: vinyl radical, [CH]=C + Nc1n[c]cs1 | 501.9

## C=Cc1csc(NC(C)=O)n1

C-N: C=Cc1csc([NH])n1 + acetyl radical, C[C]=O | 339.6
C-C: C=Cc1csc(N[C]=O)n1 + methyl radical, [CH3] | 379.4
N-H: C=Cc1csc([N]C(C)=O)n1 + hydrogen atom, [H] | 397.0
C-H: [CH2]C(=O)Nc1nc(C=C)cs1 + hydrogen atom, [H] | 409.0
C-H: C=[C]c1csc(NC(C)=O)n1 + hydrogen atom, [H] | 445.8
C-N: C=Cc1cs[c]n1 + CC([NH])=O | 470.7
C-H: [CH]=Cc1csc(NC(C)=O)n1 + hydrogen atom, [H] | 470.8
C-H: C=Cc1[c]sc(NC(C)=O)n1 + hydrogen atom, [H] | 495.7
C-C: vinyl radical, [CH]=C + CC(=O)Nc1n[c]cs1 | 502.4